## Enthalpies of isomers (calculated, isolated molecules, 298.15 K)

### C14H16N2 (±0.3 kcal/mol)

{"isomer": "C#Cc1ccc(/C=N/C2CCCCC2)cn1", "relative_enthalpy_kcal_per_mol": 0.0}
{"isomer": "C#Cc1ccc(/C=N\\C2CCCCC2)cn1", "relative_enthalpy_kcal_per_mol": 7.6}

### C7H9ClO4 (±0.2 kcal/mol)

{"isomer": "CC(=O)OCOC(=O)/C=C/CCl", "relative_enthalpy_kcal_per_mol": 0.0}
{"isomer": "CC(=O)OCOC(=O)/C=C\\CCl", "relative_enthalpy_kcal_per_mol": 1.0}

### C10H9ClFNO (±0.6 kcal/mol)

{"isomer": "O=C(CCF)/N=C/c1ccc(Cl)cc1", "relative_enthalpy_kcal_per_mol": 0.0}
{"isomer": "O=C1N[C@@H](CF)[C@H]1c1ccc(Cl)cc1", "relative_enthalpy_kcal_per_mol": 0.2}
{"isomer": "N#C[C@@](O)(CCl)Cc1ccc(F)cc1", "relative_enthalpy_kcal_per_mol": 0.9}